Electron affinities of radicals (computed, isolated molecules, 298.15 K, ±0.03 eV)

radical,anion,electron affinity (eV)
O=C([CH]C1CCC2CCC2C1)c1ccnnn1,O=C([CH-]C1CCC2CCC2C1)c1ccnnn1,2.558